## Computed conformers of O/N=C\c1ccccc1/C(Cl)=N/O (gas phase, atoms numbered as in the SMILES, hydrogens last, from a machine-learned potential, ±0.4 kJ/mol)

conformer  shape                                                                            relative energy (kJ/mol)
1          H14-O1-N2-C3 175°; N2-C3-C4-C5 41°; C8-C9-C10-Cl11 38°; C10-N12-O13-H20 -179°    0.0
2          H14-O1-N2-C3 -179°; N2-C3-C4-C5 -125°; C8-C9-C10-Cl11 46°; C10-N12-O13-H20 179°  1.0
3          H14-O1-N2-C3 176°; N2-C3-C4-C5 32°; C8-C9-C10-Cl11 -120°; C10-N12-O13-H20 -179°  2.7